Computed bonds broken and formed (isolated molecules, 298.15 K, bond dissociation enthalpies in kcal/mol, ±0.4 kcal/mol)

NC(=O)C=[O+][O-] + S -> NS + O=CC=[O+][O-]
Broken: N-C in NC(=O)C=[O+][O-] 85.0, S-H in S 90.9
Formed: N-S in NS 66.6, C-H in O=CC=[O+][O-] 72.6
ΔH = 175.9 - 139.2 = 36.7 kcal/mol

CC(=O)CCCCN + [H][H] -> CCN + CCC(C)=O
Broken: C-C in CC(=O)CCCCN 89.7, H-H in [H][H] 104.1
Formed: C-H in CCN 101.7, C-H in CCC(C)=O 101.7
ΔH = 193.8 - 203.4 = -9.6 kcal/mol